**Tautomeric equilibria (computed, gas phase, 298.15 K, ±1.5 kJ/mol)**

tautomer A    tautomer B    ΔH (A to B) (kJ/mol)  ΔG (A to B) (kJ/mol)  B at equilibrium (%)
C=CCC(N=O)SC  C=CCC(=NO)SC  -73                   -72                   >99